Bond dissociation enthalpies, calculated (gas phase, 298.15 K, machine-learned potential, ±2 kJ/mol)

**CC(C)(C)CCCC=O**

| bond | radicals formed | bond dissociation enthalpy (kJ/mol) |
| --- | --- | --- |
| C-C | [CH2]CC(C)(C)C + [CH2]C=O | 343.3 |
| C-C | [CH2]CCC(C)(C)C + [CH]=O | 351.0 |
| C-C | C[C](C)C + [CH2]CCC=O | 359.3 |
| C-C | [CH3] + C[C](C)CCCC=O | 363.5 |
| C-C | [CH2]C(C)(C)C + [CH2]CC=O | 371.3 |
| C-H | CC(C)(C)CCC[C]=O + [H] | 372.7 |
| C-H | CC(C)(C)CC[CH]C=O + [H] | 378.2 |
| C-H | CC(C)(C)C[CH]CC=O + [H] | 412.5 |
| C-H | CC(C)(C)[CH]CCC=O + [H] | 415.6 |
| C-H | [CH2]C(C)(C)CCCC=O + [H] | 426.0 |

**CC(C)(C)CCCCF**

| bond | radicals formed | bond dissociation enthalpy (kJ/mol) |
| --- | --- | --- |
| C-C | C[C](C)C + [CH2]CCCF | 359.1 |
| C-C | [CH3] + C[C](C)CCCCF | 363.6 |
| C-C | [CH2]C(C)(C)C + [CH2]CCF | 372.2 |
| C-C | [CH2]CC(C)(C)C + [CH2]CF | 374.4 |
| C-C | [CH2]CCC(C)(C)C + [CH2]F | 385.2 |
| C-H | CC(C)(C)C[CH]CCF + [H] | 412.8 |
| C-H | CC(C)(C)[CH]CCCF + [H] | 416.2 |
| C-H | CC(C)(C)CCC[CH]F + [H] | 416.5 |
| C-H | CC(C)(C)CC[CH]CF + [H] | 418.8 |
| C-H | [CH2]C(C)(C)CCCCF + [H] | 427.2 |
| C-F | [CH2]CCCC(C)(C)C + [F] | 473.8 |